**Enthalpies of isomers (calculated, gas phase, 298.15 K)**

C7H10N2 (±0.19 kcal/mol)

{"isomer": "C#CC/C=C/C=N/CN", "relative_enthalpy_kcal_per_mol": 0.0}
{"isomer": "C#CC/C=C\\C=N\\CN", "relative_enthalpy_kcal_per_mol": 2.0}
{"isomer": "C#CC/C=C/C=N\\CN", "relative_enthalpy_kcal_per_mol": 3.4}
{"isomer": "C#CC/C=C\\C=N/CN", "relative_enthalpy_kcal_per_mol": 5.4}

C10H20N2O3Si (±0.3 kcal/mol)

{"isomer": "C[Si](C)(C)C1(C(=O)[C@@H]2NC[C@H](NO)O2)CC1", "relative_enthalpy_kcal_per_mol": 0.0}
{"isomer": "C[Si](C)(C)C1(C(=O)[C@@H]2NC[C@@H](NO)O2)CC1", "relative_enthalpy_kcal_per_mol": 1.1}

C7H8O3 (±0.2 kcal/mol)

{"isomer": "C=C/C=C(\\C=O)C(=O)OC", "relative_enthalpy_kcal_per_mol": 0.0}
{"isomer": "C=C/C=C(/C=O)C(=O)OC", "relative_enthalpy_kcal_per_mol": 0.0}

C8H13F2N3O3 (±0.3 kcal/mol)

{"isomer": "O=[N+]([O-])[C@]1(NO)[C@@H](C(F)F)C[C@@H]2NCC[C@@H]21", "relative_enthalpy_kcal_per_mol": 0.0}
{"isomer": "O=[N+]([O-])[C@@]1(NO)[C@@H](C(F)F)C[C@@H]2NCC[C@@H]21", "relative_enthalpy_kcal_per_mol": 0.5}
{"isomer": "O=[N+]([O-])[C@@]1(NO)[C@H](C(F)F)C[C@@H]2NCC[C@@H]21", "relative_enthalpy_kcal_per_mol": 4.1}
{"isomer": "O=[N+]([O-])[C@@]1(NO)[C@@H](C(F)F)C[C@@H]2NCC[C@H]21", "relative_enthalpy_kcal_per_mol": 13.7}

C6H11NO3 (±0.5 kcal/mol)

{"isomer": "NC(=O)[C@@H](O)/C=C\\CCO", "relative_enthalpy_kcal_per_mol": 0.0}
{"isomer": "NC[C@@H](O)/C=C/CC(=O)O", "relative_enthalpy_kcal_per_mol": 0.0}
{"isomer": "NC/C=C/[C@@H](O)CC(=O)O", "relative_enthalpy_kcal_per_mol": 0.2}

C9H21N3Si (±0.2 kcal/mol)

{"isomer": "C[Si](C)(C)[C@@H]1NCC[C@@H]2[C@@H](NN)[C@@H]21", "relative_enthalpy_kcal_per_mol": 0.0}
{"isomer": "C[Si](C)(C)[C@@H]1NCC[C@H]2[C@@H](NN)[C@@H]21", "relative_enthalpy_kcal_per_mol": 31.0}
{"isomer": "C[Si](C)(C)[C@@H]1NCC[C@@H]2[C@H](NN)[C@H]21", "relative_enthalpy_kcal_per_mol": 31.1}

C7H12FN (±0.19 kcal/mol)

{"isomer": "CC(C)/N=C/C=C/CF", "relative_enthalpy_kcal_per_mol": 0.0}
{"isomer": "CC(C)/N=C/C=C\\CF", "relative_enthalpy_kcal_per_mol": 1.5}
{"isomer": "CC(C)/N=C\\C=C\\CF", "relative_enthalpy_kcal_per_mol": 3.5}
{"isomer": "CC(C)/N=C\\C=C/CF", "relative_enthalpy_kcal_per_mol": 6.4}

C12H14O2S (±0.2 kcal/mol)

{"isomer": "C=C(CO/C=C/SC)Oc1ccccc1", "relative_enthalpy_kcal_per_mol": 0.0}
{"isomer": "C=C(CO/C=C\\SC)Oc1ccccc1", "relative_enthalpy_kcal_per_mol": 0.3}